## Conformers, computed (gas phase, atoms numbered as in the SMILES, hydrogens last, ±0.004 eV)

### COc1ccc([C@@H](COC(F)(F)F)N=O)cc1

{"conformer": "1", "shape": "C1-O2-C3-C4 179°; C5-C6-C7-C8 121°; C6-C7-C8-O9 -177°; C7-C8-O9-C10 -174°; C8-O9-C10-F11 -58°", "relative_energy_ev": 0.000}
{"conformer": "2", "shape": "C1-O2-C3-C4 0°; C5-C6-C7-C8 123°; C6-C7-C8-O9 -176°; C7-C8-O9-C10 -173°; C8-O9-C10-F11 62°", "relative_energy_ev": 0.000}
{"conformer": "3", "shape": "C1-O2-C3-C4 -179°; C5-C6-C7-C8 -62°; C6-C7-C8-O9 -173°; C7-C8-O9-C10 -172°; C8-O9-C10-F11 -59°", "relative_energy_ev": 0.011}
{"conformer": "4", "shape": "C1-O2-C3-C4 180°; C5-C6-C7-C8 113°; C6-C7-C8-O9 -68°; C7-C8-O9-C10 174°; C8-O9-C10-F11 59°", "relative_energy_ev": 0.050}

### COc1ccc([C@@H](CP(C)C)N=O)cc1

{"conformer": "1", "shape": "C1-O2-C3-C4 0°; C5-C6-C7-C8 113°; C6-C7-C8-P9 -65°; C7-C8-P9-C10 89°; C6-C7-N12-O13 129°", "relative_energy_ev": 0.000}
{"conformer": "2", "shape": "C1-O2-C3-C4 1°; C5-C6-C7-C8 -65°; C6-C7-C8-P9 -67°; C7-C8-P9-C10 -172°; C6-C7-N12-O13 -117°", "relative_energy_ev": 0.015}
{"conformer": "3", "shape": "C1-O2-C3-C4 179°; C5-C6-C7-C8 -56°; C6-C7-C8-P9 -58°; C7-C8-P9-C10 -70°; C6-C7-N12-O13 124°", "relative_energy_ev": 0.044}
{"conformer": "4", "shape": "C1-O2-C3-C4 180°; C5-C6-C7-C8 127°; C6-C7-C8-P9 -69°; C7-C8-P9-C10 65°; C6-C7-N12-O13 123°", "relative_energy_ev": 0.071}
{"conformer": "5", "shape": "C1-O2-C3-C4 1°; C5-C6-C7-C8 132°; C6-C7-C8-P9 -168°; C7-C8-P9-C10 177°; C6-C7-N12-O13 109°", "relative_energy_ev": 0.074}

### COc1ccc(C[C@@H](CC#N)N=O)cc1

{"conformer": "1", "shape": "C1-O2-C3-C4 -180°; C5-C6-C7-C8 75°; C6-C7-C8-C9 58°; C7-C8-C9-C10 51°; C7-C8-N12-O13 91°", "relative_energy_ev": 0.000}
{"conformer": "2", "shape": "C1-O2-C3-C4 1°; C5-C6-C7-C8 101°; C6-C7-C8-C9 -49°; C7-C8-C9-C10 -61°; C7-C8-N12-O13 100°", "relative_energy_ev": 0.026}
{"conformer": "3", "shape": "C1-O2-C3-C4 -180°; C5-C6-C7-C8 98°; C6-C7-C8-C9 -49°; C7-C8-C9-C10 -61°; C7-C8-N12-O13 92°", "relative_energy_ev": 0.033}
{"conformer": "4", "shape": "C1-O2-C3-C4 180°; C5-C6-C7-C8 72°; C6-C7-C8-C9 63°; C7-C8-C9-C10 -175°; C7-C8-N12-O13 96°", "relative_energy_ev": 0.034}
{"conformer": "5", "shape": "C1-O2-C3-C4 -1°; C5-C6-C7-C8 73°; C6-C7-C8-C9 62°; C7-C8-C9-C10 -175°; C7-C8-N12-O13 95°", "relative_energy_ev": 0.036}

### COc1ccc(C[C@@H](N=O)C(C)C)cc1

{"conformer": "1", "shape": "C1-O2-C3-C4 180°; C5-C6-C7-C8 -73°; C6-C7-C8-N9 179°; C7-C8-N9-O10 -103°; C7-C8-C11-C12 177°", "relative_energy_ev": 0.000}
{"conformer": "2", "shape": "C1-O2-C3-C4 -178°; C5-C6-C7-C8 75°; C6-C7-C8-N9 75°; C7-C8-N9-O10 14°; C7-C8-C11-C12 75°", "relative_energy_ev": 0.014}
{"conformer": "3", "shape": "C1-O2-C3-C4 179°; C5-C6-C7-C8 105°; C6-C7-C8-N9 174°; C7-C8-N9-O10 4°; C7-C8-C11-C12 170°", "relative_energy_ev": 0.016}
{"conformer": "4", "shape": "C1-O2-C3-C4 -180°; C5-C6-C7-C8 85°; C6-C7-C8-N9 73°; C7-C8-N9-O10 -113°; C7-C8-C11-C12 -180°", "relative_energy_ev": 0.018}
{"conformer": "5", "shape": "C1-O2-C3-C4 -179°; C5-C6-C7-C8 69°; C6-C7-C8-N9 -74°; C7-C8-N9-O10 -112°; C7-C8-C11-C12 -175°", "relative_energy_ev": 0.024}

### COc1ccc(C[C@@H](N=O)NC(C)=O)cc1

{"conformer": "1", "shape": "C1-O2-C3-C4 180°; C5-C6-C7-C8 -93°; C6-C7-C8-N9 -74°; C7-C8-N9-O10 119°; C7-C8-N11-C12 68°", "relative_energy_ev": 0.000}
{"conformer": "2", "shape": "C1-O2-C3-C4 179°; C5-C6-C7-C8 84°; C6-C7-C8-N9 -74°; C7-C8-N9-O10 119°; C7-C8-N11-C12 69°", "relative_energy_ev": 0.004}
{"conformer": "3", "shape": "C1-O2-C3-C4 0°; C5-C6-C7-C8 81°; C6-C7-C8-N9 72°; C7-C8-N9-O10 122°; C7-C8-N11-C12 79°", "relative_energy_ev": 0.065}
{"conformer": "4", "shape": "C1-O2-C3-C4 0°; C5-C6-C7-C8 -100°; C6-C7-C8-N9 72°; C7-C8-N9-O10 121°; C7-C8-N11-C12 79°", "relative_energy_ev": 0.066}
{"conformer": "5", "shape": "C1-O2-C3-C4 0°; C5-C6-C7-C8 -45°; C6-C7-C8-N9 177°; C7-C8-N9-O10 115°; C7-C8-N11-C12 123°", "relative_energy_ev": 0.078}

### COc1ccc(C[C@@H](N=O)[S@@](C)=O)cc1

{"conformer": "1", "shape": "C1-O2-C3-C4 -180°; C5-C6-C7-C8 97°; C6-C7-C8-N9 175°; C7-C8-N9-O10 21°; C7-C8-S11-C12 -169°", "relative_energy_ev": 0.000}
{"conformer": "2", "shape": "C1-O2-C3-C4 -1°; C5-C6-C7-C8 90°; C6-C7-C8-N9 81°; C7-C8-N9-O10 -146°; C7-C8-S11-C12 -66°", "relative_energy_ev": 0.027}
{"conformer": "3", "shape": "C1-O2-C3-C4 180°; C5-C6-C7-C8 79°; C6-C7-C8-N9 69°; C7-C8-N9-O10 24°; C7-C8-S11-C12 -174°", "relative_energy_ev": 0.028}
{"conformer": "4", "shape": "C1-O2-C3-C4 -180°; C5-C6-C7-C8 81°; C6-C7-C8-N9 84°; C7-C8-N9-O10 5°; C7-C8-S11-C12 -65°", "relative_energy_ev": 0.048}